## Calculated conformers of C#CCCSSCSC (isolated molecules, atoms numbered as in the SMILES, hydrogens last, from a machine-learned potential, ±0.4 kJ/mol)

conformer: shape, energy above the lowest (kJ/mol)
- 1: C2-C3-C4-S5 177°; C3-C4-S5-S6 -64°; C4-S5-S6-C7 -92°; S5-S6-C7-S8 64°; S6-C7-S8-C9 63°, 0.00
- 2: C2-C3-C4-S5 -65°; C3-C4-S5-S6 -62°; C4-S5-S6-C7 -92°; S5-S6-C7-S8 67°; S6-C7-S8-C9 64°, 3.39
- 3: C2-C3-C4-S5 -61°; C3-C4-S5-S6 -58°; C4-S5-S6-C7 97°; S5-S6-C7-S8 -167°; S6-C7-S8-C9 75°, 3.64
- 4: C2-C3-C4-S5 -179°; C3-C4-S5-S6 68°; C4-S5-S6-C7 86°; S5-S6-C7-S8 168°; S6-C7-S8-C9 -75°, 4.05
- 5: C2-C3-C4-S5 179°; C3-C4-S5-S6 -68°; C4-S5-S6-C7 -86°; S5-S6-C7-S8 166°; S6-C7-S8-C9 -75°, 4.23